Tautomeric equilibria (calculated, isolated molecules, 298.15 K, from a machine-learned potential, ±0.4 kcal/mol):

tautomer A: tautomer B; ΔH (A to B) (kcal/mol); ΔG (A to B) (kcal/mol)
- Sc1ccncc1: S=C1C=CN=CC1; 24.9; 24.6
- Sc1ccncc1: S=c1cc[nH]cc1; 6.3; 7.1
- Nc1cc(F)nc(S)c1: Nc1cc(F)[nH]c(=S)c1; 6.4; 6.8
- Nc1cc(F)nc(S)c1: N=C1C=C(S)N=C(F)C1; 25.5; 24.7
- Nc1cc(F)nc(S)c1: N=C1CC(=S)N=C(F)C1; 28.3; 28.1
- Nc1cc(F)nc(S)c1: NC1=CC(=S)N=C(F)C1; 20.8; 20.5
- Oc1cc(O)nc(O)c1: O=c1cc(O)cc(O)[nH]1; 5.3; 5.0
- Oc1cc(O)nc(O)c1: O=C1C=C(O)CC(=O)N1; -2.6; -3.3
- Oc1cc(O)nc(O)c1: O=C1C=C(O)NC(=O)C1; 6.1; 5.0
- Oc1cc(O)nc(O)c1: O=C1CC(O)=CC(O)=N1; 13.6; 12.9